Interaction energies, computed (isolated molecules, molecules kept rigid in the shapes that they have in contact, zero with the same shapes far apart, ±0.1 kcal/mol)

OC/C=C/Br and C=C, H···C:

distance (Å): interaction energy (kcal/mol)
2.05: -2.0
2.25: -3.7
2.45: -4.1
2.65: -3.9
2.85: -3.4
3.15: -2.7
3.45: -2.0
3.95: -1.2
4.45: -0.8
5.45: -0.3
6.45: -0.2
8.45: 0.0

NC(=O)CC=O and CN, H···N:

1.60: -6.2
1.80: -10.3
2.00: -11.2
2.20: -10.7
2.40: -9.5
2.70: -7.6
3.00: -5.7
3.50: -3.5
4.00: -2.1
5.00: -0.7
6.00: -0.3
8.00: -0.1